# Computed geometry (isolated molecules, Å, at the energy minimum)

29
C10H7F3N2O6S
C -0.042 0.171 -0.307
C -0.525 -1.256 1.650
H 1.113 2.811 -1.458
C -1.676 0.604 1.687
C 1.873 -0.474 -1.837
F 1.986 0.816 -2.139
O -2.113 1.547 -0.958
O -1.986 -0.142 2.748
C 0.939 -0.726 -0.663
N 1.959 -2.954 -0.476
F 3.129 -0.855 -1.509
C -2.251 1.974 1.687
F 1.535 -1.142 -2.928
H -3.850 2.883 1.950
C 0.392 -2.236 1.204
C 1.123 -1.968 0.085
H -0.445 3.634 -1.762
S -0.769 1.390 -1.431
C -0.744 -0.052 0.919
H 2.888 -2.618 -0.674
O 2.117 -4.062 0.388
O -3.559 1.962 1.933
H -0.023 3.158 -0.095
N -1.265 -1.323 2.744
O -1.585 2.965 1.544
O -0.553 0.944 -2.768
C 0.080 2.905 -1.147
H 0.510 -3.167 1.731
H 1.741 -4.787 -0.119

Structure: CS(=O)(=O)c1c(C(F)(F)F)c(NO)cc2noc(C(=O)O)c12

20
C7H6ClF2NO2S
O -1.117 -2.088 0.631
H 2.159 0.172 -2.350
C 0.722 -0.260 -0.817
S -0.946 -0.862 1.351
N 1.923 1.868 0.535
F 0.659 -1.395 -2.872
C 1.793 0.430 -1.370
H -2.652 0.162 0.116
C 0.901 1.216 1.061
C 0.285 0.101 0.468
H -3.187 -0.460 1.707
Cl 0.316 1.895 2.534
C -2.415 0.091 1.173
F -1.234 -0.877 -1.928
C 0.032 -1.306 -1.673
H -2.259 1.067 1.626
H 3.229 1.995 -1.039
H -0.013 -2.293 -1.233
O -0.574 -0.913 2.727
C 2.376 1.457 -0.647

Structure: CS(=O)(=O)c1c(C(F)F)ccnc1Cl

26
C10H7BrFN3O3S
O -0.620 2.273 -1.845
C 1.767 -1.080 -0.241
H -1.916 1.269 1.935
O -1.290 2.767 0.481
C 1.516 0.606 -1.999
C 1.038 0.033 -0.725
C -0.339 -0.097 1.282
C 0.380 -1.229 1.725
H 1.378 1.648 -2.240
H -2.990 0.526 0.045
H 2.599 -1.432 -0.831
C -0.072 -1.765 2.968
N -1.036 -1.315 3.694
C -0.026 0.513 0.028
F 0.530 -2.840 3.450
S -1.095 1.820 -0.574
O 2.552 0.498 -3.925
N -1.699 -0.201 3.289
C -1.369 0.368 2.161
H -3.299 1.737 -1.230
Br 2.511 -3.198 1.382
H 2.974 -0.189 -4.447
H -2.448 0.220 -1.639
N 2.121 -0.187 -2.799
C 1.448 -1.715 0.927
C -2.615 0.970 -0.871

Structure: CS(=O)(=O)c1c(/C=N/O)cc(Br)c2c(F)nncc12

38
C14H16BrNO4S2
H 3.657 0.708 2.473
O -1.869 -2.363 -1.644
N -4.657 -1.887 0.875
C -3.443 0.585 1.241
H 2.218 -0.046 -1.009
H 3.978 -1.706 1.955
C -2.995 -0.327 0.278
C 4.500 -0.450 0.144
C -1.467 1.936 0.981
H -1.870 -0.149 -3.297
S 1.375 0.778 1.736
S -0.972 -1.265 -1.436
C -1.742 -0.102 -0.322
O -5.488 -2.893 0.382
H 5.507 -0.342 0.541
H -3.912 -1.888 -1.038
H 2.724 1.559 -1.577
C 2.525 0.953 -0.695
H 4.261 1.805 0.300
H -0.265 0.509 -2.822
H -4.406 0.409 1.696
C -2.687 1.688 1.595
C -3.889 -1.453 -0.050
H -3.059 2.378 2.339
C -1.005 1.038 0.033
H -0.880 2.809 1.224
C -0.863 -0.385 -2.962
H -5.967 -3.172 1.165
H 4.550 -0.908 -0.841
Br 1.575 3.511 0.177
O 0.175 1.248 -0.639
H 2.712 -1.613 0.711
O 0.353 -1.539 -0.967
C 1.339 1.508 0.077
C 3.127 0.349 1.594
C 3.705 0.872 0.258
C 3.539 -1.084 1.180
H -0.384 -1.073 -3.656

Structure: CS(=O)(=O)c1c(/C=N/O)cccc1O[C@]1(Br)C[C@@H]2CC[C@@H]2S1

38
C14H16BrNO4S2
S -0.173 2.299 0.011
H 1.671 -1.343 -3.876
H 0.285 -2.139 -2.012
C 1.158 1.634 -2.333
C -1.925 2.303 -0.196
H -2.306 1.297 -0.055
C 0.397 1.178 -1.247
C 1.561 3.048 -2.548
H -0.314 -0.108 2.675
O -0.739 -0.519 -0.097
C 0.548 -2.939 3.578
C 1.312 -0.636 -3.142
C -1.502 -1.682 1.775
S 0.743 -2.654 0.697
O 0.375 3.079 -4.430
C 0.077 -0.187 -1.142
O 0.140 1.755 1.299
C 0.857 -2.002 2.386
H 2.209 3.544 -1.842
H 0.036 -3.842 3.252
H 1.778 -1.438 2.502
H -2.352 -1.005 1.705
H -2.306 2.977 0.568
O 0.299 3.611 -0.320
H 2.196 1.061 -4.109
H 0.043 -1.229 4.865
H -1.389 -2.203 4.488
C 1.613 0.708 -3.272
C -0.425 -1.862 4.115
H 0.216 3.743 -5.104
C -0.418 -1.187 2.723
C 0.536 -1.095 -2.085
H -2.150 2.684 -1.189
C -0.841 -1.816 0.412
H 1.388 -3.213 4.211
Br -1.989 -2.910 -0.771
N 1.254 3.755 -3.566
H -1.862 -2.667 2.071

Structure: CS(=O)(=O)c1c(/C=N\O)cccc1O[C@]1(Br)C[C@H]2CC[C@H]2S1